Enthalpies of isomers of C8H16O3, calculated (gas phase, 298.15 K, ±0.2 kcal/mol):

isomer: relative enthalpy (kcal/mol)
- CC(=O)C[C@H](O)[C@H](O)C(C)C: 2.3
- CC(=O)C[C@H](O)[C@@H](O)C(C)C: 0.0